Calculated enthalpies of isomers (gas phase, 298.15 K, machine-learned potential, ±0.016 eV)

C7H6ClF

isomer: relative enthalpy (eV)
- FCc1ccc(Cl)cc1: 0.093
- FCc1cccc(Cl)c1: 0.091
- F[C@H](Cl)c1ccccc1: 0.035
- Fc1cccc(CCl)c1: 0.000

C14H24F2N2O3

- O=C(NC1CCCCCCC1)N[C@H]1COCO[C@@H]1C(F)F: 0.088
- O=C(NC1CCCCCCC1)N[C@H]1COCO[C@H]1C(F)F: 0.000